Bond dissociation enthalpies of C#CCC(C)C[N+](=O)[O-], computed (gas phase, 298.15 K, ±0.5 kcal/mol):

| bond | radicals formed | bond dissociation enthalpy (kcal/mol) |
| --- | --- | --- |
| C-C | [C]#C + [CH2]C(C)C[N+](=O)[O-] | 125.6 |
| C-C | C#C[CH2] + C[CH]C[N+](=O)[O-] | 77.7 |
| C-C | C#CC[CH]C[N+](=O)[O-] + [CH3] | 89.9 |
| C-C | C#CC[CH]C + [CH2][N+](=O)[O-] | 90.6 |
| C-H | [C]#CCC(C)C[N+](=O)[O-] + [H] | 133.5 |
| C-H | C#C[CH]C(C)C[N+](=O)[O-] + [H] | 89.8 |
| C-H | C#CC[C](C)C[N+](=O)[O-] + [H] | 97.6 |
| C-H | C#CCC([CH2])C[N+](=O)[O-] + [H] | 102.4 |
| C-H | C#CCC(C)[CH][N+](=O)[O-] + [H] | 97.2 |
| C-N | C#CCC([CH2])C + O=[N+][O-] | 62.3 |